Computed enthalpies of isomers (gas phase, 298.15 K)

C9H10O3 (±0.5 kcal/mol):

isomer: enthalpy above the lowest of these (kcal/mol)
CCOC(=O)c1cccc(O)c1: 0.0
COC(=O)c1ccccc1CO: 7.0
O=C(CCO)Oc1ccccc1: 7.9
O=CCOc1cccc(CO)c1: 32.8
CC#C/C(O)=C/C(=O)CC(C)=O: 49.5
C#C/C=C\[C@@H](OC=C)OC(C)=O: 75.7
Cc1ccc([C@@H]2COOO2)cc1: 126.8
c1ccc(C[C@@H]2COOO2)cc1: 128.2

C6H10O3S (±0.5 kcal/mol):

CC(=O)CSCCC(=O)O: 0.0
CC(=O)CCSCC(=O)O: 2.0
COC(=O)CSCC(C)=O: 11.9
C=CCOC(=O)OCSC: 26.1
O=C(OCS)OCC1CC1: 28.4
O=C(O)CCSC[C@@H]1CO1: 29.3
COC(=O)CSC[C@@H]1CO1: 40.8
C#CC[C@@H](C)OS(C)(=O)=O: 53.6
CC#CCCOS(C)(=O)=O: 54.4
C#CCCCOS(C)(=O)=O: 56.7
CC#CCOCS(C)(=O)=O: 70.9
C#CCCOCS(C)(=O)=O: 72.9

C9H14FNO3 (±0.2 kcal/mol):

NC(=O)OC(=O)[C@@H]1CCCCC[C@@H]1F: 0.0
NC(=O)OC(=O)[C@@H]1CCCCC[C@H]1F: 0.1

C5H4F3NO (±0.2 kcal/mol):

C/C(C#N)=C\OC(F)(F)F: 0.0
C/C(C#N)=C/OC(F)(F)F: 1.1